Bond lengths and angles of ClC/C=C\OCCc1ccccc1, computed (gas phase, atoms numbered as in the SMILES, hydrogens last)

{"bond": "Cl1-C2", "length_angstrom": 1.804}
{"bond": "C2-C3", "length_angstrom": 1.485}
{"bond": "C3=C4", "length_angstrom": 1.334}
{"bond": "C4-O5", "length_angstrom": 1.356}
{"bond": "O5-C6", "length_angstrom": 1.424}
{"bond": "C6-C7", "length_angstrom": 1.524}
{"bond": "C7-C8", "length_angstrom": 1.503}
{"bond": "C8:C9", "length_angstrom": 1.394}
{"bond": "C9:C10", "length_angstrom": 1.390}
{"bond": "C10:C11", "length_angstrom": 1.391}
{"bond": "C11:C12", "length_angstrom": 1.391}
{"bond": "C12:C13", "length_angstrom": 1.391}
{"bond": "C13:C8", "length_angstrom": 1.394}

{"angle": "Cl1-C2-C3", "value_degrees": 110.5}
{"angle": "C2-C3-C4", "value_degrees": 123.0}
{"angle": "C3-C4-O5", "value_degrees": 122.3}
{"angle": "C4-O5-C6", "value_degrees": 114.5}
{"angle": "O5-C6-C7", "value_degrees": 112.1}
{"angle": "C6-C7-C8", "value_degrees": 112.1}
{"angle": "C7-C8-C9", "value_degrees": 120.3}
{"angle": "C7-C8-C13", "value_degrees": 120.8}
{"angle": "C9-C8-C13", "value_degrees": 118.8}
{"angle": "C8-C9-C10", "value_degrees": 120.7}
{"angle": "C9-C10-C11", "value_degrees": 120.0}
{"angle": "C10-C11-C12", "value_degrees": 119.7}
{"angle": "C11-C12-C13", "value_degrees": 120.1}
{"angle": "C12-C13-C8", "value_degrees": 120.7}